Conformers of COc1ccc(/C=C(/CCO)C2CC2)cc1 (calculated, gas phase, atoms numbered as in the SMILES, hydrogens last, machine-learned potential, ±0.1 kcal/mol)

conformer	shape	relative energy (kcal/mol)
1	C1-O2-C3-C4 0°; C5-C6-C7-C8 36°; C7-C8-C9-C10 104°; C8-C9-C10-O11 -63°; C9-C10-O11-H27 44°	0.00
2	C1-O2-C3-C4 -1°; C5-C6-C7-C8 144°; C7-C8-C9-C10 -127°; C8-C9-C10-O11 52°; C9-C10-O11-H27 47°	1.31
3	C1-O2-C3-C4 0°; C5-C6-C7-C8 -148°; C7-C8-C9-C10 114°; C8-C9-C10-O11 177°; C9-C10-O11-H27 61°	1.58
4	C1-O2-C3-C4 1°; C5-C6-C7-C8 -148°; C7-C8-C9-C10 116°; C8-C9-C10-O11 178°; C9-C10-O11-H27 -180°	1.67
5	C1-O2-C3-C4 -1°; C5-C6-C7-C8 35°; C7-C8-C9-C10 115°; C8-C9-C10-O11 179°; C9-C10-O11-H27 179°	1.72